Reaction enthalpies from bond strengths, calculated (gas phase, 298.15 K, bond dissociation enthalpies in kcal/mol, ±0.5 kcal/mol)

O=C(O)CC(=O)Cc1ccccc1 + O (water) -> O=C(O)CC(=O)CO + c1ccccc1 (benzene): ΔH 14.3 kcal/mol
  broken: C-C in O=C(O)CC(=O)Cc1ccccc1 97.7, O-H in O (water) 118.6
  formed: C-O in O=C(O)CC(=O)CO 89.4, C-H in c1ccccc1 (benzene) 112.6

O=C(O)CCC(=O)CCO + N (ammonia) -> NCC(=O)CCO + CC(=O)O (acetic acid): ΔH 9.1 kcal/mol
  broken: C-C in O=C(O)CCC(=O)CCO 80.9, N-H in N (ammonia) 107.2
  formed: C-N in NCC(=O)CCO 80.4, C-H in CC(=O)O (acetic acid) 98.6

O=CCC(=O)CC=O + Br (hydrogen bromide) -> O=CCC(=O)CBr + C=O (formaldehyde): ΔH 13.1 kcal/mol
  broken: C-C in O=CCC(=O)CC=O 76.7, Br-H in Br (hydrogen bromide) 87.2
  formed: C-Br in O=CCC(=O)CBr 62.7, C-H in C=O (formaldehyde) 88.1

O=CCC(=O)CCO + OO (hydrogen peroxide) -> O=C(O)CCO + O=CCO: ΔH -72.5 kcal/mol
  broken: C-C in O=CCC(=O)CCO 76.1, O-O in OO (hydrogen peroxide) 50.1
  formed: C-O in O=C(O)CCO 110.4, C-O in O=CCO 88.3

O=CCC(=O)CCc1ccccc1 + Br (hydrogen bromide) -> O=C(Br)CCc1ccccc1 + CC=O (acetaldehyde): ΔH -2.1 kcal/mol
  broken: C-C in O=CCC(=O)CCc1ccccc1 75.6, Br-H in Br (hydrogen bromide) 87.2
  formed: C-Br in O=C(Br)CCc1ccccc1 69.6, C-H in CC=O (acetaldehyde) 95.3